Electron affinities of radicals (computed, isolated molecules, 298.15 K, from a machine-learned potential, ±0.6 kcal/mol)

radical: anion | electron affinity (kcal/mol)
N[C](Cc1ccccc1)C(=O)OCC(N)=O: NC(=O)COC(=O)[C-](N)Cc1ccccc1 | 39.7
[CH2]C(=O)N1CCC(O)CC1: [CH2-]C(=O)N1CCC(O)CC1 | 40.2
NC(=O)[CH]OC(=O)C(N)Cc1ccccc1: NC(=O)[CH-]OC(=O)C(N)Cc1ccccc1 | 42.5
N#Cc1cccc(NC(=O)[CH]F)c1: N#Cc1cccc(NC(=O)[CH-]F)c1 | 50.8
[NH]C(Cc1ccccc1)C(=O)OCC(N)=O: [NH-]C(Cc1ccccc1)C(=O)OCC(N)=O | 53.9
CC(=O)N1CCC([O])CC1: CC(=O)N1CCC([O-])CC1 | 55.2
[CH2]C(=O)c1nc(C(=O)O)cc(C(C)(C)C)n1: [CH2-]C(=O)c1nc(C(=O)O)cc(C(C)(C)C)n1 | 58.0
[NH]C(=O)COC(=O)C(N)Cc1ccccc1: [NH-]C(=O)COC(=O)C(N)Cc1ccccc1 | 77.4
[C]#CCC(=N)OCc1ccc([N+](=O)[O-])cc1: [C-]#CCC(=N)OCc1ccc([N+](=O)[O-])cc1 | 81.5
N#Cc1cccc([N]C(=O)CF)c1: N#Cc1cccc([N-]C(=O)CF)c1 | 82.4
CC(=O)c1nc(C([O])=O)cc(C(C)(C)C)n1: CC(=O)c1nc(C(=O)[O-])cc(C(C)(C)C)n1 | 94.0